Calculated bonds broken and formed (isolated molecules, 298.15 K, bond dissociation enthalpies in kJ/mol, ±3 kJ/mol):

O=CC1CCN(C(F)(F)F)C(=O)C1 + CCl (chloromethane) -> C (methane) + O=CC1CCN(C(F)(F)F)C(=O)C1Cl; broken H-C in O=CC1CCN(C(F)(F)F)C(=O)C1 390.3, C-Cl in CCl (chloromethane) 349.7; formed H-C in C (methane) 438.0, C-Cl in O=CC1CCN(C(F)(F)F)C(=O)C1Cl 308.5; ΔH 740.0 - 746.5 = -6.5 kJ/mol